Bond lengths and angles, calculated (isolated molecules, atoms numbered as in the SMILES, hydrogens last)

BrC/C=C/c1cccc(C2CC2)c1:

bond: length (Å)
Br1-C2: 1.966
C2-C3: 1.479
C3=C4: 1.339
C4-C5: 1.467
C5:C6: 1.397
C6:C7: 1.388
C7:C8: 1.389
C8:C9: 1.397
C9-C10: 1.483
C10-C11: 1.508
C11-C12: 1.497
C9:C13: 1.393
C13:C5: 1.397
C12-C10: 1.509
C2-H14: 1.085
C2-H15: 1.085
C3-H16: 1.083
C4-H17: 1.086
C6-H18: 1.082
C7-H19: 1.081
C8-H20: 1.082
C10-H21: 1.081
C11-H22: 1.079
C11-H23: 1.080
C12-H24: 1.080
C12-H25: 1.079
C13-H26: 1.083

angle: value (degrees)
Br1-C2-C3: 110.6
C2-C3-C4: 122.4
C3-C4-C5: 126.4
C4-C5-C6: 118.7
C4-C5-C13: 122.4
C6-C5-C13: 118.8
C5-C6-C7: 120.4
C6-C7-C8: 120.1
C7-C8-C9: 120.7
C8-C9-C10: 119.3
C8-C9-C13: 118.6
C10-C9-C13: 122.1
C9-C10-C11: 121.2
C9-C10-C12: 120.4

BrC/C=C\c1cccc(C2CC2)c1:

bond: length (Å)
Br1-C2: 1.969
C2-C3: 1.482
C3=C4: 1.342
C4-C5: 1.471
C5:C6: 1.399
C6:C7: 1.387
C7:C8: 1.391
C8:C9: 1.394
C9-C10: 1.483
C10-C11: 1.509
C11-C12: 1.496
C9:C13: 1.396
C13:C5: 1.396
C12-C10: 1.510
C2-H14: 1.084
C2-H15: 1.084
C3-H16: 1.082
C4-H17: 1.084
C6-H18: 1.082
C7-H19: 1.081
C8-H20: 1.082
C10-H21: 1.081
C11-H22: 1.079
C11-H23: 1.081
C12-H24: 1.080
C12-H25: 1.079
C13-H26: 1.083

angle: value (degrees)
Br1-C2-C3: 111.3
C2-C3-C4: 125.6
C3-C4-C5: 127.1
C4-C5-C6: 119.3
C4-C5-C13: 121.7
C6-C5-C13: 119.0
C5-C6-C7: 120.1
C6-C7-C8: 120.3
C7-C8-C9: 120.7
C8-C9-C10: 119.9
C8-C9-C13: 118.5
C10-C9-C13: 121.6
C9-C10-C11: 120.8
C9-C10-C12: 120.5

CC(C)(C)[C@@H]1C=CCC[C@H]1B(O)O:

bond: length (Å)
C1-C2: 1.531
C2-C3: 1.529
C2-C4: 1.529
C2-C5: 1.559
C5-C6: 1.508
C6=C7: 1.334
C7-C8: 1.498
C8-C9: 1.520
C9-C10: 1.542
C10-B11: 1.577
B11-O12: 1.363
B11-O13: 1.371
C10-C5: 1.541
C1-H14: 1.089
C1-H15: 1.092
C1-H16: 1.091
C3-H17: 1.090
C3-H18: 1.091
C3-H19: 1.090
C4-H20: 1.090
C4-H21: 1.091
C4-H22: 1.092
C5-H23: 1.102
C6-H24: 1.083
C7-H25: 1.084
C8-H26: 1.092
C8-H27: 1.094
C9-H28: 1.092
C9-H29: 1.095
C10-H30: 1.094
O12-H31: 0.960
O13-H32: 0.958

angle: value (degrees)
C1-C2-C3: 108.9
C1-C2-C4: 107.6
C1-C2-C5: 109.6
C3-C2-C4: 108.8
C3-C2-C5: 111.3
C4-C2-C5: 110.6
C2-C5-C6: 110.7
C2-C5-C10: 113.6
C6-C5-C10: 111.8
C5-C6-C7: 125.1
C6-C7-C8: 122.9
C7-C8-C9: 110.2
C8-C9-C10: 111.6
C9-C10-B11: 106.1

CC[C@@H](C)CCN:

bond: length (Å)
C1-C2: 1.523
C2-C3: 1.529
C3-C4: 1.525
C3-C5: 1.529
C5-C6: 1.521
C6-N7: 1.463
C1-H8: 1.089
C1-H9: 1.091
C1-H10: 1.089
C2-H11: 1.093
C2-H12: 1.094
C3-H13: 1.096
C4-H14: 1.092
C4-H15: 1.090
C4-H16: 1.089
C5-H17: 1.092
C5-H18: 1.095
C6-H19: 1.090
C6-H20: 1.096
N7-H21: 1.012
N7-H22: 1.011

angle: value (degrees)
C1-C2-C3: 114.4
C2-C3-C4: 111.6
C2-C3-C5: 109.4
C4-C3-C5: 111.7
C3-C5-C6: 115.2
C5-C6-N7: 110.8

OC[C@@H]1O[C@@H]1O:

bond: length (Å)
O1-C2: 1.418
C2-C3: 1.508
C3-O4: 1.445
O4-C5: 1.433
C5-O6: 1.363
C5-C3: 1.459
O1-H7: 0.963
C2-H8: 1.092
C2-H9: 1.089
C3-H10: 1.085
C5-H11: 1.081
O6-H12: 0.968

angle: value (degrees)
O1-C2-C3: 111.9
C2-C3-O4: 114.3
C2-C3-C5: 121.6
O4-C3-C5: 59.1
C3-O4-C5: 60.9
O4-C5-O6: 119.0
O4-C5-C3: 60.0
O6-C5-C3: 123.9